# Conformers (calculated, gas phase, atoms numbered as in the SMILES, hydrogens last, from a machine-learned potential, ±0.4 kJ/mol)

## C[C@@H](CN)C(=O)O

conformer: shape, energy above the lowest (kJ/mol)
1: C1-C2-C3-N4 -170°; C2-C3-N4-H14 75°; C1-C2-C5-O6 15°; C2-C5-O7-H16 5°; hydrogen bond O7-H···N4 1.78 Å, 0.0
2: C1-C2-C3-N4 -177°; C2-C3-N4-H14 -76°; C1-C2-C5-O6 -109°; C2-C5-O7-H16 -179°, 2.5
3: C1-C2-C3-N4 61°; C2-C3-N4-H14 166°; C1-C2-C5-O6 90°; C2-C5-O7-H16 -3°; hydrogen bond O7-H···N4 1.80 Å, 2.9
4: C1-C2-C3-N4 59°; C2-C3-N4-H14 59°; C1-C2-C5-O6 -122°; C2-C5-O7-H16 180°, 7.5
5: C1-C2-C3-N4 -179°; C2-C3-N4-H14 73°; C1-C2-C5-O6 -65°; C2-C5-O7-H16 -180°, 7.8

## C[C@@H](C[S@@](C)=O)C(=O)O

1: C1-C2-C3-S4 -168°; C2-C3-S4-C5 -97°; C1-C2-C7-O8 -25°; C2-C7-O9-H19 9°; hydrogen bond O9-H···O6 1.74 Å, 0.0
2: C1-C2-C3-S4 -137°; C2-C3-S4-C5 -165°; C1-C2-C7-O8 -2°; C2-C7-O9-H19 -1°; hydrogen bond O9-H···O6 1.70 Å, 0.7
3: C1-C2-C3-S4 -67°; C2-C3-S4-C5 -170°; C1-C2-C7-O8 -113°; C2-C7-O9-H19 -179°, 4.0
4: C1-C2-C3-S4 -163°; C2-C3-S4-C5 -161°; C1-C2-C7-O8 -79°; C2-C7-O9-H19 -179°, 8.5
5: C1-C2-C3-S4 -68°; C2-C3-S4-C5 -170°; C1-C2-C7-O8 90°; C2-C7-O9-H19 177°, 10.1

## C[C@@H](C[S@](C)=O)C(=O)O

1: C1-C2-C3-S4 -166°; C2-C3-S4-C5 177°; C1-C2-C7-O8 -100°; C2-C7-O9-H19 -178°, 0.0
2: C1-C2-C3-S4 37°; C2-C3-S4-C5 168°; C1-C2-C7-O8 98°; C2-C7-O9-H19 1°; hydrogen bond O9-H···O6 1.68 Å, 2.7
3: C1-C2-C3-S4 -82°; C2-C3-S4-C5 178°; C1-C2-C7-O8 -119°; C2-C7-O9-H19 -179°, 3.4
4: C1-C2-C3-S4 -171°; C2-C3-S4-C5 -137°; C1-C2-C7-O8 -112°; C2-C7-O9-H19 -179°, 5.2
5: C1-C2-C3-S4 -80°; C2-C3-S4-C5 179°; C1-C2-C7-O8 -12°; C2-C7-O9-H19 179°, 6.8

## C[C@@H](Cc1ccco1)C(=O)O

1: C1-C2-C3-C4 -171°; C2-C3-C4-C5 -98°; C1-C2-C9-O10 -91°; C2-C9-O11-H21 -177°, 0.0
2: C1-C2-C3-C4 -62°; C2-C3-C4-C5 118°; C1-C2-C9-O10 -107°; C2-C9-O11-H21 -178°, 0.1
3: C1-C2-C3-C4 53°; C2-C3-C4-C5 82°; C1-C2-C9-O10 -140°; C2-C9-O11-H21 178°, 2.9
4: C1-C2-C3-C4 -179°; C2-C3-C4-C5 -105°; C1-C2-C9-O10 105°; C2-C9-O11-H21 179°, 3.5
5: C1-C2-C3-C4 -63°; C2-C3-C4-C5 117°; C1-C2-C9-O10 106°; C2-C9-O11-H21 178°, 3.8

## C[C@@H](S)C(=O)O

1: C1-C2-S3-H11 59°; C1-C2-C4-O5 -36°; C2-C4-O6-H12 177°, 0.0
2: C1-C2-S3-H11 -176°; C1-C2-C4-O5 -13°; C2-C4-O6-H12 178°, 1.3
3: C1-C2-S3-H11 59°; C1-C2-C4-O5 125°; C2-C4-O6-H12 -179°, 2.9
4: C1-C2-S3-H11 154°; C1-C2-C4-O5 -137°; C2-C4-O6-H12 177°, 7.2
5: C1-C2-S3-H11 -64°; C1-C2-C4-O5 -109°; C2-C4-O6-H12 -178°, 8.7